**Conformers (calculated, gas phase, atoms numbered as in the SMILES, hydrogens last, from a machine-learned potential, ±0.004 eV)**

CC(=O)CC(=O)C(=O)CS(C)(=O)=O:

conformer	shape	relative energy (eV)
1	C1-C2-C4-C5 94°; C2-C4-C5-O6 -112°; C4-C5-C7-O8 38°; C5-C7-C9-S10 76°; C7-C9-S10-C11 65°	0.000
2	C1-C2-C4-C5 167°; C2-C4-C5-O6 110°; C4-C5-C7-O8 -2°; C5-C7-C9-S10 100°; C7-C9-S10-C11 74°	0.051
3	C1-C2-C4-C5 -150°; C2-C4-C5-O6 121°; C4-C5-C7-O8 -31°; C5-C7-C9-S10 -77°; C7-C9-S10-C11 -64°	0.056
4	C1-C2-C4-C5 161°; C2-C4-C5-O6 110°; C4-C5-C7-O8 2°; C5-C7-C9-S10 74°; C7-C9-S10-C11 -109°	0.060

CC(=O)CCC(=O)C(=O)CC(F)(F)F:

conformer	shape	relative energy (eV)
1	C1-C2-C4-C5 169°; C2-C4-C5-C6 56°; C4-C5-C6-O7 56°; C5-C6-C8-O9 -25°; C6-C8-C10-C11 173°	0.000
2	C1-C2-C4-C5 -161°; C2-C4-C5-C6 -44°; C4-C5-C6-O7 145°; C5-C6-C8-O9 -25°; C6-C8-C10-C11 179°	0.014
3	C1-C2-C4-C5 -175°; C2-C4-C5-C6 64°; C4-C5-C6-O7 20°; C5-C6-C8-O9 5°; C6-C8-C10-C11 95°	0.053
4	C1-C2-C4-C5 166°; C2-C4-C5-C6 -67°; C4-C5-C6-O7 -10°; C5-C6-C8-O9 15°; C6-C8-C10-C11 90°	0.073

CC(=O)CCC(=O)C(=O)CCCO:

conformer	shape	relative energy (eV)
1	C1-C2-C4-C5 -176°; C2-C4-C5-C6 -60°; C4-C5-C6-O7 -45°; C5-C6-C8-O9 15°; C6-C8-C10-C11 90°; hydrogen bond O13-H···O9 2.28 Å	0.000
2	C1-C2-C4-C5 160°; C2-C4-C5-C6 -86°; C4-C5-C6-O7 -50°; C5-C6-C8-O9 16°; C6-C8-C10-C11 110°; hydrogen bond O13-H···O3 2.24 Å	0.033
3	C1-C2-C4-C5 172°; C2-C4-C5-C6 59°; C4-C5-C6-O7 53°; C5-C6-C8-O9 -26°; C6-C8-C10-C11 178°	0.084
4	C1-C2-C4-C5 -176°; C2-C4-C5-C6 -61°; C4-C5-C6-O7 -41°; C5-C6-C8-O9 16°; C6-C8-C10-C11 74°	0.100
5	C1-C2-C4-C5 163°; C2-C4-C5-C6 45°; C4-C5-C6-O7 -147°; C5-C6-C8-O9 26°; C6-C8-C10-C11 169°	0.107

CC(=O)CCC(=O)C(=O)CCF:

conformer	shape	relative energy (eV)
1	C1-C2-C4-C5 -171°; C2-C4-C5-C6 -58°; C4-C5-C6-O7 -54°; C5-C6-C8-O9 21°; C6-C8-C10-C11 -167°	0.000
2	C1-C2-C4-C5 -171°; C2-C4-C5-C6 -59°; C4-C5-C6-O7 -50°; C5-C6-C8-O9 17°; C6-C8-C10-C11 70°	0.017
3	C1-C2-C4-C5 -171°; C2-C4-C5-C6 -58°; C4-C5-C6-O7 -52°; C5-C6-C8-O9 26°; C6-C8-C10-C11 175°	0.026
4	C1-C2-C4-C5 179°; C2-C4-C5-C6 -62°; C4-C5-C6-O7 -25°; C5-C6-C8-O9 29°; C6-C8-C10-C11 69°	0.027
5	C1-C2-C4-C5 -178°; C2-C4-C5-C6 53°; C4-C5-C6-O7 -142°; C5-C6-C8-O9 30°; C6-C8-C10-C11 72°	0.033

CC(=O)CCC(=O)C(=O)CCN:

conformer	shape	relative energy (eV)
1	C1-C2-C4-C5 160°; C2-C4-C5-C6 -63°; C4-C5-C6-O7 -7°; C5-C6-C8-O9 43°; C6-C8-C10-C11 46°	0.000
2	C1-C2-C4-C5 173°; C2-C4-C5-C6 59°; C4-C5-C6-O7 51°; C5-C6-C8-O9 -20°; C6-C8-C10-C11 179°	0.008
3	C1-C2-C4-C5 176°; C2-C4-C5-C6 62°; C4-C5-C6-O7 39°; C5-C6-C8-O9 -14°; C6-C8-C10-C11 87°	0.081
4	C1-C2-C4-C5 -176°; C2-C4-C5-C6 -62°; C4-C5-C6-O7 -39°; C5-C6-C8-O9 15°; C6-C8-C10-C11 76°	0.085

CC(=O)CCC(=O)C(=O)CCO:

conformer	shape	relative energy (eV)
1	C1-C2-C4-C5 -171°; C2-C4-C5-C6 -58°; C4-C5-C6-O7 -53°; C5-C6-C8-O9 23°; C6-C8-C10-C11 178°; hydrogen bond O12-H···O9 2.20 Å	0.000
2	C1-C2-C4-C5 -177°; C2-C4-C5-C6 63°; C4-C5-C6-O7 28°; C5-C6-C8-O9 -13°; C6-C8-C10-C11 172°; hydrogen bond O12-H···O9 2.19 Å	0.027
3	C1-C2-C4-C5 179°; C2-C4-C5-C6 -46°; C4-C5-C6-O7 152°; C5-C6-C8-O9 -36°; C6-C8-C10-C11 -145°; hydrogen bond O12-H···O3 2.29 Å	0.076
4	C1-C2-C4-C5 162°; C2-C4-C5-C6 44°; C4-C5-C6-O7 -145°; C5-C6-C8-O9 25°; C6-C8-C10-C11 -96°; hydrogen bond O12-H···O7 2.06 Å	0.090
5	C1-C2-C4-C5 180°; C2-C4-C5-C6 -179°; C4-C5-C6-O7 0°; C5-C6-C8-O9 3°; C6-C8-C10-C11 -177°; hydrogen bond O12-H···O9 2.22 Å	0.098